Reaction energies, computed (isolated molecules, 298.15 K, ±0.7 kcal/mol)

reaction	type	heat of reaction (kcal/mol)
CC(=O)OCC=NCS + methane (C) ⇌ CC=NCS + methyl acetate (COC(C)=O)	exchange of groups with methane	2.1
CC(=O)OCC=NCS + water (O) ⇌ acetic acid (CC(=O)O) + OCC=NCS	hydrolysis of the C(=O)-O bond	0.5
CC(=O)OCC=NCS + methane (C) ⇌ ethane (CC) + O=COCC=NCS	exchange of groups with methane	10.2
CC(=O)OCC=NCS + hydrogen ([H][H]) ⇌ CC(=O)OCCNCS	hydrogenation of the C=N bond	-24.9
CC(=O)OCC=NCS + chlorine (ClCl) ⇌ CC(=O)OCC=NC(S)Cl + hydrogen chloride (Cl)	chlorination of a saturated carbon	-29.6
CC(=O)OCC=NCS + chlorine (ClCl) ⇌ O=C(CCl)OCC=NCS + hydrogen chloride (Cl)	chlorination of a saturated carbon	-23.2
C=C(C)CNC(=O)C(N)C(C)C + chlorine (ClCl) ⇌ C=C(C)C(Cl)NC(=O)C(N)C(C)C + hydrogen chloride (Cl)	chlorination of a saturated carbon	-30.3
C=C(C)CNC(=O)C(N)C(C)C + hydrogen chloride (Cl) ⇌ CC(C)C(N)C(=O)NCC(C)(C)Cl	addition of hydrogen chloride to the C=C bond	-19.3
C=C(C)CNC(=O)C(N)C(C)C + chlorine (ClCl) ⇌ C=C(C)CNC(=O)C(N)C(C)CCl + hydrogen chloride (Cl)	chlorination of a saturated carbon	-29.2
C=C(C)CNC(=O)C(N)C(C)C + hydrogen bromide (Br) ⇌ CC(CBr)CNC(=O)C(N)C(C)C	addition of hydrogen bromide to the C=C bond	-15.4
C=C(C)CNC(=O)C(N)C(C)C + hydrogen bromide (Br) ⇌ CC(C)C(N)C(=O)NCC(C)(C)Br	addition of hydrogen bromide to the C=C bond	-20.5
C=C(C)CNC(=O)C(N)C(C)C + hydrogen ([H][H]) ⇌ CC(C)CNC(=O)C(N)C(C)C	hydrogenation of the C=C bond	-28.9
C=C(C)CNC(=O)C(N)C(C)C + water (O) ⇌ C=C(C)CN + CC(C)C(N)C(=O)O	hydrolysis of the C(=O)-N bond	8.6
C=C(C)CNC(=O)C(N)C(C)C + water (O) ⇌ CC(C)C(N)C(=O)NCC(C)(C)O	addition of water to the C=C bond	-15.9